Conformers (computed, isolated molecules, atoms numbered as in the SMILES, hydrogens last, ±0.1 kcal/mol):

O=C(NCCl)c1cccc(C(F)(F)F)c1:

| conformer | shape | ΔE (kcal/mol) |
| --- | --- | --- |
| 1 | O1-C2-N3-C4 -12°; C2-N3-C4-Cl5 -92°; O1-C2-C6-C7 -23°; C9-C10-C11-F12 -43° | 0.00 |
| 2 | O1-C2-N3-C4 9°; C2-N3-C4-Cl5 93°; O1-C2-C6-C7 -152°; C9-C10-C11-F12 36° | 0.28 |
| 3 | O1-C2-N3-C4 -11°; C2-N3-C4-Cl5 -93°; O1-C2-C6-C7 153°; C9-C10-C11-F12 -90° | 0.31 |
| 4 | O1-C2-N3-C4 -10°; C2-N3-C4-Cl5 -93°; O1-C2-C6-C7 154°; C9-C10-C11-F12 -136° | 0.31 |
| 5 | O1-C2-N3-C4 147°; C2-N3-C4-Cl5 -71°; O1-C2-C6-C7 -42°; C9-C10-C11-F12 76° | 3.08 |

O=C(NCCl)c1cccc(S)c1:

| conformer | shape | ΔE (kcal/mol) |
| --- | --- | --- |
| 1 | O1-C2-N3-C4 10°; C2-N3-C4-Cl5 95°; O1-C2-C6-C7 -155°; C9-C10-S11-H19 178° | 0.00 |
| 2 | O1-C2-N3-C4 12°; C2-N3-C4-Cl5 92°; O1-C2-C6-C7 -154°; C9-C10-S11-H19 3° | 0.32 |
| 3 | O1-C2-N3-C4 11°; C2-N3-C4-Cl5 91°; O1-C2-C6-C7 23°; C9-C10-S11-H19 7° | 0.43 |
| 4 | O1-C2-N3-C4 12°; C2-N3-C4-Cl5 93°; O1-C2-C6-C7 29°; C9-C10-S11-H19 -174° | 0.51 |
| 5 | O1-C2-N3-C4 147°; C2-N3-C4-Cl5 -71°; O1-C2-C6-C7 -44°; C9-C10-S11-H19 -6° | 3.45 |

O=C(NCF)c1cccc(Br)c1:

| conformer | shape | ΔE (kcal/mol) |
| --- | --- | --- |
| 1 | O1-C2-N3-C4 -9°; C2-N3-C4-F5 -94°; O1-C2-C6-C7 -24° | 0.00 |
| 2 | O1-C2-N3-C4 -169°; C2-N3-C4-F5 -98°; O1-C2-C6-C7 -137° | 1.98 |
| 3 | O1-C2-N3-C4 170°; C2-N3-C4-F5 97°; O1-C2-C6-C7 -38° | 2.02 |
| 4 | O1-C2-N3-C4 147°; C2-N3-C4-F5 -73°; O1-C2-C6-C7 -43° | 2.85 |
| 5 | O1-C2-N3-C4 -147°; C2-N3-C4-F5 72°; O1-C2-C6-C7 -133° | 3.09 |

O=C(NCF)c1cccc(CO)c1:

| conformer | shape | ΔE (kcal/mol) |
| --- | --- | --- |
| 1 | O1-C2-N3-C4 -169°; C2-N3-C4-F5 -98°; O1-C2-C6-C7 -138°; C9-C10-C11-O12 45°; C10-C11-O12-H22 59° | 0.00 |
| 2 | O1-C2-N3-C4 -168°; C2-N3-C4-F5 -99°; O1-C2-C6-C7 41°; C9-C10-C11-O12 -124°; C10-C11-O12-H22 55° | 0.50 |
| 3 | O1-C2-N3-C4 -169°; C2-N3-C4-F5 -98°; O1-C2-C6-C7 -137°; C9-C10-C11-O12 -110°; C10-C11-O12-H22 55° | 0.60 |
| 4 | O1-C2-N3-C4 -168°; C2-N3-C4-F5 -99°; O1-C2-C6-C7 -139°; C9-C10-C11-O12 -5°; C10-C11-O12-H22 178° | 0.72 |

O=C(NCF)c1cccc(S)c1:

| conformer | shape | ΔE (kcal/mol) |
| --- | --- | --- |
| 1 | O1-C2-N3-C4 -168°; C2-N3-C4-F5 -98°; O1-C2-C6-C7 38°; C9-C10-S11-H19 177° | 0.00 |
| 2 | O1-C2-N3-C4 -170°; C2-N3-C4-F5 -97°; O1-C2-C6-C7 -140°; C9-C10-S11-H19 174° | 0.06 |
| 3 | O1-C2-N3-C4 -168°; C2-N3-C4-F5 -99°; O1-C2-C6-C7 -138°; C9-C10-S11-H19 1° | 0.29 |
| 4 | O1-C2-N3-C4 169°; C2-N3-C4-F5 98°; O1-C2-C6-C7 -38°; C9-C10-S11-H19 4° | 0.34 |

O=C(NCO)c1cccc(C2CC2)c1:

| conformer | shape | ΔE (kcal/mol) |
| --- | --- | --- |
| 1 | O1-C2-N3-C4 5°; C2-N3-C4-O5 64°; N3-C4-O5-H18 -67°; O1-C2-C6-C7 -20°; C9-C10-C11-C12 130°; hydrogen bond O5-H···O1 2.27 Å | 0.00 |
| 2 | O1-C2-N3-C4 -5°; C2-N3-C4-O5 -64°; N3-C4-O5-H18 67°; O1-C2-C6-C7 20°; C9-C10-C11-C12 -67°; hydrogen bond O5-H···O1 2.27 Å | 0.01 |
| 3 | O1-C2-N3-C4 -5°; C2-N3-C4-O5 -65°; N3-C4-O5-H18 68°; O1-C2-C6-C7 19°; C9-C10-C11-C12 127°; hydrogen bond O5-H···O1 2.30 Å | 0.04 |
| 4 | O1-C2-N3-C4 -5°; C2-N3-C4-O5 -65°; N3-C4-O5-H18 67°; O1-C2-C6-C7 -162°; C9-C10-C11-C12 -58°; hydrogen bond O5-H···O1 2.28 Å | 0.08 |
| 5 | O1-C2-N3-C4 -4°; C2-N3-C4-O5 -65°; N3-C4-O5-H18 67°; O1-C2-C6-C7 159°; C9-C10-C11-C12 -136°; hydrogen bond O5-H···O1 2.30 Å | 0.68 |